Computed tautomers (isolated molecules, 298.15 K, ±1.7 to 4 kJ/mol):

tautomer A: tautomer B; ΔH (A to B) (kJ/mol); ΔG (A to B) (kJ/mol)
CSCC1CC1NC(O)=C1CCNCSCC1: CSCC1CC1NC(=O)C1CCNCSCC1; -101.7; -103.1
CSCC1CC1N=C(O)C1CCNCSCC1: CSCC1CC1NC(=O)C1CCNCSCC1; -57.9; -56.9
CSCOC(O)=C1CC1: CSCOC(=O)C1CC1; -158.7; -156.7
CSCc1n[nH]c(CNC2=NC=CC(=C(C)C(=O)O)N2)n1: CSCc1nc(CNc2nccc(C(C)C(=O)O)n2)n[nH]1; -21.7; -19.0
CSCc1n[nH]c(CNc2nccc(C(C)C(=O)O)n2)n1: CSCc1nc(CNc2nccc(C(C)C(=O)O)n2)n[nH]1; -4.4; -1.4
CSCc1nnc(CN=c2nc(C(C)C(=O)O)cc[nH]2)[nH]1: CSCc1nc(CNc2nccc(C(C)C(=O)O)n2)n[nH]1; -83.6; -82.9
CSc1nc[nH]c1CN: CSc1[nH]cnc1CN; 2.9; 1.6
CSC1=C(Br)N=C(C)NC1=CCO: CSc1c(Br)nc(C)nc1CCO; -64.8; -64.3
C=C1N=C(CCO)C(SC)=C(Br)N1: CSc1c(Br)nc(C)nc1CCO; -98.7; -101.0
C=C1N=C(Br)C(SC)=C(CCO)N1: CSc1c(Br)nc(C)nc1CCO; -90.1; -92.5
CSC1=C(Br)NC(C)=NC1=CCO: CSc1c(Br)nc(C)nc1CCO; -81.3; -80.1